Electron affinities of radicals (calculated, isolated molecules, 298.15 K, from a machine-learned potential, ±0.4 kcal/mol)

radical       anion          electron affinity (kcal/mol)
[NH]Nc1nncs1  [NH-]Nc1nncs1  28.9
N[N]c1nncs1   N[N-]c1nncs1   41.6
[O]C=CCC1CC1  [O-]C=CCC1CC1  41.8